**Enthalpies of homolysis of SN1CCC(Cc2ccccc2)C1, calculated (isolated molecules, 298.15 K, from a machine-learned potential, ±0.6 kcal/mol)**

bond: radicals formed; enthalpy of homolysis (kcal/mol)
N-S: [SH] + c1ccc(CC2CC[N]C2)cc1; 60.0
C-C: SN1C[CH]CC1 + [CH2]c1ccccc1; 75.8
C-C: [CH2]C1CCN(S)C1 + [c]1ccccc1; 103.5
S-H: [S]N1CCC(Cc2ccccc2)C1 + [H]; 68.5
C-H: SN1[CH]CC(Cc2ccccc2)C1 + [H]; 91.9
C-H: SN1C[CH]C(Cc2ccccc2)C1 + [H]; 97.8
C-H: SN1CC[C](Cc2ccccc2)C1 + [H]; 96.3
C-H: SN1CCC([CH]c2ccccc2)C1 + [H]; 88.7
C-H: SN1CCC(Cc2[c]cccc2)C1 + [H]; 112.3
C-H: SN1CCC(Cc2c[c]ccc2)C1 + [H]; 112.4
C-H: SN1CCC(Cc2cc[c]cc2)C1 + [H]; 112.9
C-H: SN1[CH]C(Cc2ccccc2)CC1 + [H]; 91.8